**Proton affinities, calculated (isolated molecules, 298.15 K, ±2 kJ/mol)**

C=Cc1ccnc(NC(C)=O)c1

ion formed,atom,proton affinity (kJ/mol)
C=Cc1ccnc(NC(C)=[OH+])c1,O,943

C=Cc1ccnc(OC(C)=O)c1

ion formed,atom,proton affinity (kJ/mol)
C=Cc1cc[nH+]c(OC(C)=O)c1,N,956